# Computed reaction enthalpies from bond strengths (gas phase, 298.15 K, bond dissociation enthalpies in kcal/mol, from a machine-learned potential, ±0.5 kcal/mol)

N#CCS(=O)(=O)NCC(=O)O + methane (C) -> methanol (CO) + N#CCS(=O)(=O)NCC=O
Broken: O-C in N#CCS(=O)(=O)NCC(=O)O 110.6, C-H in methane (C) 104.7
Formed: O-C in methanol (CO) 91.8, C-H in N#CCS(=O)(=O)NCC=O 91.6
ΔH = 215.3 - 183.4 = 31.9 kcal/mol